Deprotonation enthalpy by substituent, calculated (isolated molecules, 298.15 K, ±3 kJ/mol):

substituent,molecule,product,deprotonation enthalpy (kJ/mol)
cyano,N#CC(C=O)NC(=O)c1ccccc1,N#C[C-](C=O)NC(=O)c1ccccc1,1354.1
phenyl,O=CC(NC(=O)c1ccccc1)c1ccccc1,O=C[C-](NC(=O)c1ccccc1)c1ccccc1,1421.2
hydroxymethyl,O=CC(CO)NC(=O)c1ccccc1,O=C[C-](CO)NC(=O)c1ccccc1,1427.2
acetamido,CC(=O)NC(C=O)NC(=O)c1ccccc1,CC(=O)N[C-](C=O)NC(=O)c1ccccc1,1439.5
fluoro,O=CC(F)NC(=O)c1ccccc1,O=C[C-](F)NC(=O)c1ccccc1,1477.5